Conformers of COc1cc2cnc(C(C)(C)CF)cc2cc1C#N, computed (gas phase, atoms numbered as in the SMILES, hydrogens last, from a machine-learned potential, ±0.004 eV)

conformer: shape, ΔE (eV)
1: C1-O2-C3-C4 0°; N7-C8-C9-C10 -180°; C8-C9-C12-F13 -64°, 0.000
2: C1-O2-C3-C4 0°; N7-C8-C9-C10 -62°; C8-C9-C12-F13 66°, 0.027
3: C1-O2-C3-C4 0°; N7-C8-C9-C10 -130°; C8-C9-C12-F13 -179°, 0.070